**Electron affinities of radicals (computed, isolated molecules, 298.15 K, ±0.5 kcal/mol)**

radical	anion	electron affinity (kcal/mol)
[NH]Cc1cc(Cc2ccccc2)on1	[NH-]Cc1cc(Cc2ccccc2)on1	26.8
[NH]Cc1cc(Cl)on1	[NH-]Cc1cc(Cl)on1	31.9
[NH]Cc1cc(O)no1	[NH-]Cc1cc(O)no1	30.6
NCc1cc([O])no1	NCc1cc([O-])no1	63.1
[NH]Cc1cc(O)on1	[NH-]Cc1cc(O)on1	27.2
NCc1cc([O])on1	NCc1cc([O-])on1	63.3
[NH]c1cc(-c2ccccc2)no1	[NH-]c1cc(-c2ccccc2)no1	51.5
[NH]c1cc(-c2ccccc2)on1	[NH-]c1cc(-c2ccccc2)on1	47.5
[NH]c1cc(Br)no1	[NH-]c1cc(Br)no1	57.8
[NH]c1cc(C2CC2)no1	[NH-]c1cc(C2CC2)no1	47.2